Calculated forces (±9 meV/Å), one bond to hydrogen stretched or pressed. Atoms in the order of the SMILES, hydrogens last

molecule                              bond    relaxed length (Å)  length (Å)  force on H, away from its neighbour (meV/Å)  energy above the relaxed shape (meV)
O=C(O)C[C@@H]1COC(=O)[C@H]1[C@H]1CO1  C4–H15  1.090               1.309       -3896                                        521